Electron affinities of radicals (computed, gas phase, 298.15 K, ±0.02 eV):

radical,anion,electron affinity (eV)
[O]C1CCCNCCC1,[O-]C1CCCNCCC1,1.882